# Reaction energies (calculated, isolated molecules, 298.15 K, ±0.7 kcal/mol)

reaction	heat of reaction (kcal/mol)
CS(=O)c1cc(=O)cco1 + ClCl (chlorine) = CS(=O)c1occc(=O)c1Cl + Cl (hydrogen chloride)	-23.3
CS(=O)c1cc(=O)cco1 + ClCl (chlorine) = O=c1ccoc(S(=O)CCl)c1 + Cl (hydrogen chloride)	-23.5
CS(=O)c1cc(=O)cco1 + ClCl (chlorine) = CS(=O)c1cc(=O)c(Cl)co1 + Cl (hydrogen chloride)	-25.4
CS(=O)c1cc(=O)cco1 + O[N+](=O)[O-] (nitric acid) = CS(=O)c1cc(=O)c([N+](=O)[O-])co1 + O (water)	-20.0